Geometry (computed, isolated molecules, Å, at the energy minimum):

OCC/C=C/[C@H](O)C1CCC1, C9H16O2:

27
C9H16O2
H 1.38 3.22 2.73
H 0.17 0.90 1.98
H 2.35 1.65 1.04
C -0.43 2.95 1.53
H 1.12 -0.26 -0.76
H -0.53 -3.09 -2.65
C 1.45 2.21 0.79
H -1.17 1.18 -1.81
C -0.36 -3.71 -1.77
H -0.89 3.45 0.68
H 1.36 -2.64 -1.08
C 1.04 3.38 1.71
H 1.31 4.39 1.40
H 1.49 2.52 -0.25
H -1.39 -1.81 0.05
O -1.59 -4.14 -1.21
C 0.37 -2.90 -0.71
H 0.50 -3.55 0.16
H -2.08 -4.61 -1.88
H -1.09 3.01 2.39
C -0.64 0.79 0.02
O -0.79 1.68 -1.09
C 0.09 1.55 1.11
C -0.38 -1.67 -0.32
H 0.25 -4.57 -2.06
H -1.63 0.50 0.39
C 0.12 -0.43 -0.39

Rotational constants (GHz): 3.034, 0.380, 0.368

OCC/C=C\[C@H](O)C1CCC1, C9H16O2:

27
C9H16O2
H -0.21 0.55 -0.28
H 1.20 0.55 3.18
H 1.74 0.88 -1.51
C 0.55 2.19 1.89
H 0.66 2.92 2.68
H 1.08 -2.15 0.37
C 0.68 -0.06 -0.15
H 1.72 2.46 -0.03
O 1.44 -0.03 -1.38
C 1.50 0.45 1.01
H -1.86 -2.21 -2.76
O -1.10 -0.28 -2.81
C 1.75 1.98 0.94
C 0.29 -1.50 0.03
C 0.63 0.70 2.27
H -0.22 -0.51 -2.48
H -2.17 -0.28 -0.43
C -0.91 -2.02 -0.25
H -3.01 -0.87 -2.72
H -3.01 -1.82 -0.52
C -2.05 -1.21 -2.34
H -1.03 -3.09 -0.12
H -0.36 2.42 1.33
H 2.38 -0.18 1.13
H 2.69 2.25 1.42
C -2.10 -1.29 -0.81
H -0.30 0.14 2.33

Rotational constants (GHz): 1.860, 0.625, 0.581

C=CCCc1cccc(-c2ccc(OC)cc2)c1, C17H18O:

36
C17H18O
H 0.52 3.94 2.19
H 1.54 1.73 -3.13
O -2.30 -4.69 -0.70
H 2.06 4.07 -0.31
C -1.12 2.57 2.00
H -2.01 -4.63 -2.75
H 3.23 1.65 1.14
H -2.26 -6.21 -1.99
C -2.38 -2.92 0.83
C 0.21 2.95 1.86
C -1.78 -5.25 -1.88
C 1.61 2.42 -2.31
H 0.18 -0.89 -1.21
H 0.85 3.19 -2.22
C -1.98 -1.67 1.26
H 3.77 3.68 -0.25
H 3.34 1.55 -1.52
H -0.50 -3.11 -1.99
C 2.77 3.25 -0.24
C 2.57 2.52 1.10
C 1.14 2.08 1.30
C 0.72 0.82 0.89
C -1.53 1.31 1.58
H -2.57 1.02 1.67
C -1.04 -0.92 0.55
H 2.86 3.19 1.91
C -0.92 -2.72 -1.08
C -0.62 0.42 1.02
H -0.70 -5.38 -1.81
C -1.85 -3.45 -0.35
C 2.60 2.34 -1.42
H 1.44 0.13 0.47
H -2.38 -1.28 2.19
H -1.84 3.25 2.44
C -0.52 -1.46 -0.62
H -3.09 -3.51 1.39

Rotational constants (GHz): 0.799, 0.203, 0.171

NN[C@H]1CCO[C@H](S(=O)(=O)N[C@H]2CCCCS2)CC1, C11H23N3O3S2:

42
C11H23N3O3S2
H -0.30 0.64 0.60
H -0.92 1.96 -2.08
C -0.65 -3.82 3.62
C 0.47 3.05 -0.82
N -1.07 -1.99 -0.37
H 0.50 -2.12 4.29
H -2.03 -5.22 2.72
C 1.50 0.51 -2.14
H -0.92 -4.13 4.63
O 0.99 0.17 -0.84
H 0.24 -4.39 3.32
H 2.93 4.15 -1.05
H -2.13 -1.72 1.37
H 0.90 3.21 -2.91
H 1.76 5.72 -2.99
H -2.37 -4.04 0.59
H -0.23 -2.36 -0.79
N 1.86 5.49 -2.00
C -0.27 0.65 -0.49
H -1.55 2.33 -0.49
N 2.42 4.19 -1.92
H -1.19 -1.76 3.95
C 1.47 3.08 -1.98
H 0.01 4.03 -0.72
C -1.80 -4.15 2.67
H 1.01 2.85 0.11
O -2.75 -0.18 -0.38
H -2.70 -3.62 3.00
H 2.99 1.74 -1.25
H -0.65 -4.33 0.86
H 2.90 1.87 -3.00
C 2.29 1.80 -2.10
S 0.20 -1.74 1.99
H 2.15 -0.31 -2.41
C -1.26 -2.29 1.04
C -1.52 -3.78 1.22
O -1.41 -0.70 -2.42
C -0.65 2.02 -1.02
H 0.93 5.53 -1.59
H 0.69 0.54 -2.87
C -0.33 -2.34 3.62
S -1.52 -0.55 -1.00

Rotational constants (GHz): 0.670, 0.151, 0.138